## Conformers, calculated (isolated molecules, atoms numbered as in the SMILES, hydrogens last, ±0.4 kJ/mol)

### COC(=O)[C@H]1CC[C@H](CC(C)=O)CC1

| conformer | shape | relative energy (kJ/mol) |
| --- | --- | --- |
| 1 | C1-O2-C3-O4 1°; O2-C3-C5-C6 84°; C7-C8-C9-C10 168°; C8-C9-C10-C11 166°; C3 on C5 equatorial; C9 on C8 equatorial | 0.0 |
| 2 | C1-O2-C3-O4 1°; O2-C3-C5-C6 -42°; C7-C8-C9-C10 167°; C8-C9-C10-C11 169°; C3 on C5 equatorial; C9 on C8 equatorial | 2.2 |
| 3 | C1-O2-C3-O4 -1°; O2-C3-C5-C6 158°; C7-C8-C9-C10 59°; C8-C9-C10-C11 60°; C3 on C5 equatorial; C9 on C8 equatorial | 2.4 |
| 4 | C1-O2-C3-O4 1°; O2-C3-C5-C6 81°; C7-C8-C9-C10 58°; C8-C9-C10-C11 66°; C3 on C5 equatorial; C9 on C8 equatorial | 2.5 |

### COC(=O)[C@H]1CC[C@@H](P(C)C)CC1

| conformer | shape | relative energy (kJ/mol) |
| --- | --- | --- |
| 1 | C1-O2-C3-O4 1°; O2-C3-C5-C6 70°; C7-C8-P9-C10 -72°; C3 on C5 equatorial; P9 on C8 axial | 0.0 |
| 2 | C1-O2-C3-O4 -1°; O2-C3-C5-C6 167°; C7-C8-P9-C10 -60° | 15.0 |
| 3 | C1-O2-C3-O4 -1°; O2-C3-C5-C6 153°; C7-C8-P9-C10 -73° | 16.2 |
| 4 | C1-O2-C3-O4 1°; O2-C3-C5-C6 83°; C7-C8-P9-C10 -59° | 17.4 |

### COC(=O)[C@H]1CC[C@@H](c2ccc(C)cc2)CC1

| conformer | shape | relative energy (kJ/mol) |
| --- | --- | --- |
| 1 | C1-O2-C3-O4 0°; O2-C3-C5-C6 52°; C7-C8-C9-C10 64°; C3 on C5 axial; C9 on C8 equatorial | 0.0 |
| 2 | C1-O2-C3-O4 -1°; O2-C3-C5-C6 145°; C7-C8-C9-C10 57° | 23.1 |
| 3 | C1-O2-C3-O4 1°; O2-C3-C5-C6 77°; C7-C8-C9-C10 58° | 24.0 |
| 4 | C1-O2-C3-O4 -2°; O2-C3-C5-C6 160°; C7-C8-C9-C10 57° | 25.4 |
| 5 | C1-O2-C3-O4 0°; O2-C3-C5-C6 -55°; C7-C8-C9-C10 -118° | 26.5 |